Computed reaction enthalpies from bond strengths (gas phase, 298.15 K, bond dissociation enthalpies in kJ/mol, machine-learned potential, ±2 kJ/mol):

NCC1NC(=O)NC1=O + O -> O=C1NC(=O)C(O)N1 + CN; broken C-C in NCC1NC(=O)NC1=O 294.6, O-H in O 496.4; formed C-O in O=C1NC(=O)C(O)N1 342.0, C-H in CN 387.8; ΔH 791.0 - 729.8 = 61.2 kJ/mol

O=C1NC(=O)C(B(O)O)N1 + Cl -> O=C1NC(=O)C(Cl)(B(O)O)N1 + [H][H]; broken C-H in O=C1NC(=O)C(B(O)O)N1 318.6, Cl-H in Cl 431.1; formed C-Cl in O=C1NC(=O)C(Cl)(B(O)O)N1 243.2, H-H in [H][H] 435.4; ΔH 749.7 - 678.6 = 71.1 kJ/mol